Vibrations (computed, isolated molecules, harmonic):

O=S(=O)(NCCO)c1cnccc1[C@H](O)C(F)(F)F, C9H11F3N2O4S

Vibrational wavenumbers, cm⁻¹: 27, 37, 42, 60, 75, 87, 117, 152, 197, 205, 215, 246, 257, 267, 280, 294, 316, 334, 365, 399, 445, 470, 476, 500, 529, 537, 595, 603, 611, 648, 700, 704, 727, 744, 773, 837, 848, 872, 902, 926, 970, 973, 1012, 1063, 1065, 1106, 1118, 1138, 1149, 1178, 1193, 1199, 1213, 1223, 1228, 1262, 1274, 1298, 1305, 1355, 1372, 1382, 1391, 1394, 1420, 1432, 1460, 1487, 1508, 1512, 1514, 1591, 1626, 2990, 3051, 3083, 3120, 3127, 3182, 3203, 3211, 3492, 3622, 3844
Zero-point energy: 136.9 kcal/mol
Entropy at 298.15 K (vibrations below 60 cm^-1 counted as 60): 569.7 J/(mol K)
Rotational constants (GHz): 0.468, 0.266, 0.232

O=S(=O)(NCCO)c1nnc2n[nH]cc2c1/C=N/c1nnns1, C9H9N9O3S2

Vibrational wavenumbers, cm⁻¹: 18, 24, 44, 51, 63, 70, 96, 113, 122, 160, 166, 188, 210, 223, 248, 269, 278, 294, 347, 350, 407, 424, 440, 459, 506, 525, 546, 569, 590, 597, 602, 624, 649, 662, 668, 686, 706, 720, 742, 751, 791, 829, 833, 851, 922, 933, 942, 974, 991, 1006, 1078, 1081, 1100, 1111, 1122, 1139, 1153, 1204, 1210, 1228, 1244, 1264, 1274, 1281, 1309, 1364, 1380, 1382, 1399, 1400, 1419, 1443, 1449, 1462, 1471, 1512, 1518, 1527, 1557, 1620, 1657, 3036, 3052, 3098, 3117, 3146, 3304, 3522, 3636, 3740
Zero-point energy: 136.2 kcal/mol
Entropy at 298.15 K (vibrations below 60 cm^-1 counted as 60): 616.4 J/(mol K)
Rotational constants (GHz): 0.347, 0.139, 0.106

O=S(=O)(NCCO)c1nnc2n[nH]cc2c1/C=N\c1nnns1, C9H9N9O3S2

Vibrational wavenumbers, cm⁻¹: 31, 34, 36, 44, 54, 71, 84, 115, 121, 140, 161, 174, 227, 250, 262, 278, 298, 312, 346, 374, 395, 429, 447, 473, 513, 526, 533, 557, 568, 596, 616, 640, 644, 664, 678, 688, 697, 721, 729, 760, 772, 809, 822, 848, 899, 918, 935, 939, 948, 986, 1066, 1066, 1083, 1085, 1123, 1132, 1146, 1196, 1219, 1223, 1224, 1271, 1299, 1303, 1309, 1371, 1384, 1393, 1398, 1408, 1420, 1428, 1441, 1470, 1479, 1492, 1509, 1514, 1560, 1621, 1687, 3047, 3062, 3112, 3126, 3175, 3273, 3471, 3642, 3822
Zero-point energy: 136.1 kcal/mol
Entropy at 298.15 K (vibrations below 60 cm^-1 counted as 60): 614.2 J/(mol K)
Rotational constants (GHz): 0.319, 0.195, 0.154

O=S(=O)(NCCO[C@H]1CNCOC1)c1ccccc1, C12H18N2O4S

Vibrational wavenumbers, cm⁻¹: 23, 32, 41, 62, 71, 80, 125, 173, 180, 197, 231, 251, 279, 310, 316, 352, 378, 406, 406, 436, 452, 469, 510, 538, 556, 574, 590, 614, 622, 704, 726, 752, 767, 797, 840, 849, 865, 903, 918, 932, 948, 962, 979, 997, 1005, 1012, 1016, 1045, 1057, 1089, 1097, 1118, 1126, 1131, 1144, 1162, 1175, 1190, 1196, 1203, 1211, 1245, 1266, 1292, 1314, 1324, 1344, 1345, 1357, 1372, 1378, 1400, 1400, 1405, 1420, 1436, 1466, 1478, 1480, 1484, 1498, 1507, 1511, 1516, 1524, 1630, 1636, 2976, 3001, 3003, 3011, 3042, 3052, 3078, 3106, 3107, 3136, 3140, 3184, 3192, 3200, 3207, 3212, 3526, 3582
Zero-point energy: 193.0 kcal/mol
Entropy at 298.15 K (vibrations below 60 cm^-1 counted as 60): 561.3 J/(mol K)
Rotational constants (GHz): 0.552, 0.248, 0.209

O=S(=O)(NCNc1nnccc1Cl)[C@H]1CCC[C@H]2SCCC[C@@H]21, C14H21ClN4O2S2

Vibrational wavenumbers, cm⁻¹: 15, 26, 38, 42, 56, 77, 114, 126, 141, 149, 175, 205, 217, 253, 263, 283, 293, 302, 310, 330, 347, 360, 370, 403, 411, 427, 436, 461, 471, 484, 513, 520, 530, 548, 590, 605, 624, 679, 706, 728, 758, 777, 803, 813, 833, 853, 856, 863, 865, 892, 900, 944, 966, 979, 992, 1021, 1025, 1044, 1065, 1068, 1076, 1090, 1102, 1106, 1109, 1129, 1141, 1146, 1170, 1177, 1183, 1197, 1219, 1230, 1255, 1266, 1268, 1297, 1298, 1314, 1320, 1326, 1345, 1350, 1373, 1376, 1379, 1389, 1392, 1394, 1403, 1408, 1426, 1441, 1451, 1471, 1481, 1484, 1492, 1493, 1496, 1510, 1537, 1589, 1630, 2990, 3005, 3020, 3029, 3031, 3031, 3035, 3040, 3048, 3080, 3082, 3086, 3105, 3109, 3118, 3130, 3180, 3204, 3219, 3604, 3619
Zero-point energy: 225.1 kcal/mol
Entropy at 298.15 K (vibrations below 60 cm^-1 counted as 60): 633.4 J/(mol K)
Rotational constants (GHz): 0.298, 0.165, 0.141

O=S(=O)(NCNc1nnccc1Cl)[C@H]1CCC[C@@H]2SCCC[C@H]12, C14H21ClN4O2S2

Vibrational wavenumbers, cm⁻¹: 17, 34, 41, 46, 59, 78, 102, 142, 157, 161, 173, 186, 209, 236, 261, 266, 274, 293, 301, 316, 325, 355, 389, 394, 412, 420, 438, 450, 465, 494, 497, 542, 562, 569, 586, 602, 612, 661, 689, 726, 747, 774, 778, 822, 841, 851, 853, 862, 875, 894, 922, 928, 966, 968, 980, 1010, 1032, 1038, 1071, 1074, 1079, 1084, 1098, 1102, 1123, 1129, 1137, 1143, 1168, 1182, 1195, 1210, 1218, 1237, 1247, 1273, 1277, 1294, 1298, 1311, 1320, 1326, 1332, 1343, 1358, 1369, 1378, 1382, 1383, 1388, 1403, 1408, 1421, 1448, 1454, 1473, 1484, 1487, 1488, 1498, 1499, 1513, 1530, 1588, 1629, 3019, 3031, 3034, 3040, 3042, 3048, 3051, 3055, 3074, 3075, 3083, 3086, 3102, 3104, 3106, 3118, 3165, 3206, 3223, 3613, 3629
Zero-point energy: 225.1 kcal/mol
Entropy at 298.15 K (vibrations below 60 cm^-1 counted as 60): 634.7 J/(mol K)
Rotational constants (GHz): 0.259, 0.206, 0.163